# Conformers, computed (gas phase, atoms numbered as in the SMILES, hydrogens last, from a machine-learned potential, ±0.004 eV)

## S[SiH2]CC1CC1

| conformer | shape | relative energy (eV) |
| --- | --- | --- |
| 1 | H7-S1-Si2-C3 -58°; S1-Si2-C3-C4 65°; Si2-C3-C4-C5 -158° | 0.000 |
| 2 | H7-S1-Si2-C3 -67°; S1-Si2-C3-C4 -59°; Si2-C3-C4-C5 -153° | 0.010 |
| 3 | H7-S1-Si2-C3 -62°; S1-Si2-C3-C4 178°; Si2-C3-C4-C5 85° | 0.019 |
| 4 | H7-S1-Si2-C3 -66°; S1-Si2-C3-C4 -177°; Si2-C3-C4-C5 -153° | 0.022 |
| 5 | H7-S1-Si2-C3 179°; S1-Si2-C3-C4 -62°; Si2-C3-C4-C5 -154° | 0.028 |

## C[C@H](Nc1[nH]nnc1F)C(C)(C)C

| conformer | shape | relative energy (eV) |
| --- | --- | --- |
| 1 | C1-C2-N3-C4 70°; C2-N3-C4-N5 76°; C1-C2-C10-C11 -171° | 0.000 |
| 2 | C1-C2-N3-C4 61°; C2-N3-C4-N5 -110°; C1-C2-C10-C11 -63° | 0.014 |
| 3 | C1-C2-N3-C4 146°; C2-N3-C4-N5 -60°; C1-C2-C10-C11 56° | 0.059 |
| 4 | C1-C2-N3-C4 70°; C2-N3-C4-N5 -148°; C1-C2-C10-C11 -51° | 0.062 |
| 5 | C1-C2-N3-C4 -53°; C2-N3-C4-N5 -110°; C1-C2-C10-C11 -67° | 0.127 |